Electron affinities of radicals, calculated (isolated molecules, 298.15 K, ±0.5 kcal/mol)

radical: anion | electron affinity (kcal/mol)
- [CH2]S(=O)(=O)c1ccncc1F: [CH2-]S(=O)(=O)c1ccncc1F | 64.7
- [CH2]S(=O)(=O)c1ccncc1O: [CH2-]S(=O)(=O)c1ccncc1O | 68.8
- CS(=O)(=O)c1ccncc1[O]: CS(=O)(=O)c1ccncc1[O-] | 79.1
- [CH2]S(=O)(=O)c1ccncc1S: [CH2-]S(=O)(=O)c1ccncc1S | 67.4
- CS(=O)(=O)c1ccncc1[S]: CS(=O)(=O)c1ccncc1[S-] | 75.8
- [CH2]S(=O)(=O)c1ccncc1S(C)(=O)=O: [CH2-]S(=O)(=O)c1ccncc1S(C)(=O)=O | 68.6
- [CH2]S(=O)(=O)c1cnccc1S(C)(=O)=O: [CH2-]S(=O)(=O)c1cnccc1S(C)(=O)=O | 66.2
- [CH2]S(=O)(=O)c1cnccc1-c1ccccc1: [CH2-]S(=O)(=O)c1cnccc1-c1ccccc1 | 60.2
- [CH2]S(=O)(=O)c1cnccc1Br: [CH2-]S(=O)(=O)c1cnccc1Br | 63.4